Interaction energies (computed, isolated molecules, molecules kept rigid in the shapes that they have in contact, zero with the same shapes far apart, ±0.4 kJ/mol)

**O/C=C/F and Br, O···Br**

distance (Å): energy (kJ/mol)
3.00: -5.8
3.20: -14.9
3.40: -16.9
3.60: -15.9
3.80: -13.7
4.10: -10.2
4.40: -7.4
4.90: -4.3
5.40: -2.6
6.40: -1.1
7.40: -0.5
9.40: -0.2

**CS[C@@H](C)CN and CC=O, S···C**

3.15: -16.7
3.35: -23.7
3.55: -25.4
3.75: -24.4
3.95: -22.0
4.25: -18.0
4.55: -14.2
5.05: -9.4
5.55: -6.2
6.55: -2.9
7.55: -1.5
9.55: -0.6

**CN(C)C=O and N#Cc1ccccc1, N···N**

2.75: -19.0
2.95: -30.3
3.15: -33.0
3.35: -31.5
3.55: -28.3
3.85: -22.9
4.15: -18.1
4.65: -12.3
5.15: -8.5
6.15: -4.5
7.15: -2.8
9.15: -1.3

**C=CC(=C)S and COC, S···O**

3.02: -8.0
3.22: -17.4
3.42: -19.5
3.62: -18.4
3.82: -16.0
4.12: -12.2
4.42: -8.9
4.92: -5.2
5.42: -3.1
6.42: -1.3
7.42: -0.6
9.42: -0.2

**N/N=C/C(=O)O and Oc1ccccc1, O···H**

1.47: -20.3
1.67: -40.1
1.87: -44.4
2.07: -42.1
2.27: -37.2
2.57: -29.3
2.87: -22.4
3.37: -14.3
3.87: -9.3
4.87: -4.3
5.87: -2.2
7.87: -0.7

**C[S@@](=O)C1=CC1 and COC, S···O**

2.65: -8.5
2.85: -18.5
3.05: -20.8
3.25: -19.6
3.45: -17.0
3.75: -12.9
4.05: -9.5
4.55: -5.7
5.05: -3.5
6.05: -1.5
7.05: -0.9
9.05: -0.3